## Conformers, calculated (gas phase, atoms numbered as in the SMILES, hydrogens last, ±0.1 kcal/mol)

### C[C@@H](C1CCCCCC1)N1SC[C@@H]2NC[C@@H](SCc3ncn[nH]3)[C@@H]21

conformer	shape	ΔE (kcal/mol)
1	C1-C2-C3-C4 -174°; C1-C2-N10-S11 -58°; C15-C16-S17-C18 69°; C16-S17-C18-C19 84°; S17-C18-C19-N20 -148°	0.00
2	C1-C2-C3-C4 62°; C1-C2-N10-S11 42°; C15-C16-S17-C18 175°; C16-S17-C18-C19 -94°; S17-C18-C19-N20 167°	3.70
3	C1-C2-C3-C4 -57°; C1-C2-N10-S11 -62°; C15-C16-S17-C18 -176°; C16-S17-C18-C19 68°; S17-C18-C19-N20 -155°	4.70
4	C1-C2-C3-C4 -85°; C1-C2-N10-S11 -54°; C15-C16-S17-C18 -162°; C16-S17-C18-C19 -69°; S17-C18-C19-N20 126°	5.81
5	C1-C2-C3-C4 -76°; C1-C2-N10-S11 43°; C15-C16-S17-C18 40°; C16-S17-C18-C19 176°; S17-C18-C19-N20 136°	8.31

### C[C@@H](C1CCCCCC1)N1SC[C@@H]2NC[C@H](SCc3ncn[nH]3)[C@@H]21

conformer	shape	ΔE (kcal/mol)
1	C1-C2-C3-C4 -63°; C1-C2-N10-S11 -48°; C15-C16-S17-C18 2°; C16-S17-C18-C19 -85°; S17-C18-C19-N20 -161°	0.00
2	C1-C2-C3-C4 -170°; C1-C2-N10-S11 -59°; C15-C16-S17-C18 -42°; C16-S17-C18-C19 80°; S17-C18-C19-N20 -159°	0.02
3	C1-C2-C3-C4 -171°; C1-C2-N10-S11 -59°; C15-C16-S17-C18 -46°; C16-S17-C18-C19 -167°; S17-C18-C19-N20 -153°	0.55
4	C1-C2-C3-C4 -69°; C1-C2-N10-S11 169°; C15-C16-S17-C18 172°; C16-S17-C18-C19 -60°; S17-C18-C19-N20 146°	2.04
5	C1-C2-C3-C4 -177°; C1-C2-N10-S11 -61°; C15-C16-S17-C18 82°; C16-S17-C18-C19 162°; S17-C18-C19-N20 151°	2.10

### C[C@@H](C1CCCCCC1)N1SC[C@H]2NC[C@@H](SCc3ncn[nH]3)[C@H]21

conformer	shape	ΔE (kcal/mol)
1	C1-C2-C3-C4 -174°; C1-C2-N10-S11 -72°; C15-C16-S17-C18 -77°; C16-S17-C18-C19 -64°; S17-C18-C19-N20 144°	0.00
2	C1-C2-C3-C4 -59°; C1-C2-N10-S11 176°; C15-C16-S17-C18 -56°; C16-S17-C18-C19 84°; S17-C18-C19-N20 17°	1.29
3	C1-C2-C3-C4 61°; C1-C2-N10-S11 179°; C15-C16-S17-C18 -64°; C16-S17-C18-C19 -52°; S17-C18-C19-N20 -64°	2.13
4	C1-C2-C3-C4 65°; C1-C2-N10-S11 -173°; C15-C16-S17-C18 -160°; C16-S17-C18-C19 157°; S17-C18-C19-N20 151°	2.68
5	C1-C2-C3-C4 172°; C1-C2-N10-S11 69°; C15-C16-S17-C18 22°; C16-S17-C18-C19 149°; S17-C18-C19-N20 121°	3.20

### C[C@@H]([C@@H]1CCCCC[C@@H]1C#N)[C@]1(C=O)CC[C@H]2CCN[C@@H]2C1

conformer	shape	ΔE (kcal/mol)
1	C1-C2-C3-C4 68°; C1-C2-C12-C13 -52°; C2-C12-C13-O14 -119°; C2 on C12 equatorial; C13 on C12 axial; C18 on C17 equatorial; N20 on C21 equatorial	0.00
2	C1-C2-C3-C4 32°; C1-C2-C12-C13 167°; C2-C12-C13-O14 -23°; C2 on C12 equatorial; C13 on C12 axial; C18 on C17 equatorial; N20 on C21 equatorial	1.54
3	C1-C2-C3-C4 34°; C1-C2-C12-C13 43°; C2-C12-C13-O14 89°; C2 on C12 equatorial; C13 on C12 axial; C18 on C17 equatorial; N20 on C21 equatorial	1.54
4	C1-C2-C3-C4 29°; C1-C2-C12-C13 45°; C2-C12-C13-O14 89°; C2 on C12 equatorial; C13 on C12 axial; C18 on C17 equatorial; N20 on C21 equatorial	1.56
5	C1-C2-C3-C4 64°; C1-C2-C12-C13 78°; C2-C12-C13-O14 -103°; C2 on C12 equatorial; C13 on C12 axial; C18 on C17 equatorial; N20 on C21 equatorial	1.69

### C[C@@H]([C@@H]1CCCCC[C@H]1C#N)[C@@]1(C=O)CC[C@H]2CCN[C@H]2C1

conformer	shape	ΔE (kcal/mol)
1	C1-C2-C3-C4 39°; C1-C2-C12-C13 51°; C2-C12-C13-O14 -117°	0.00
2	C1-C2-C3-C4 37°; C1-C2-C12-C13 165°; C2-C12-C13-O14 108°; C2 on C12 equatorial; C13 on C12 axial; C18 on C17 axial; N20 on C21 equatorial	0.10
3	C1-C2-C3-C4 39°; C1-C2-C12-C13 -72°; C2-C12-C13-O14 -106°; C2 on C12 equatorial; C13 on C12 axial; C18 on C17 axial; N20 on C21 equatorial	0.59
4	C1-C2-C3-C4 37°; C1-C2-C12-C13 -74°; C2-C12-C13-O14 100°	0.94
5	C1-C2-C3-C4 69°; C1-C2-C12-C13 -173°; C2-C12-C13-O14 127°	2.35

### C[C@@H]([C@@H]1CCCCC[C@H]1C#N)[C@]1(C=O)CC[C@@H]2CCN[C@H]2C1

conformer	shape	ΔE (kcal/mol)
1	C1-C2-C3-C4 41°; C1-C2-C12-C13 -73°; C2-C12-C13-O14 97°	0.00
2	C1-C2-C3-C4 71°; C1-C2-C12-C13 -173°; C2-C12-C13-O14 123°	2.03
3	C1-C2-C3-C4 37°; C1-C2-C12-C13 46°; C2-C12-C13-O14 -111°	2.15
4	C1-C2-C3-C4 67°; C1-C2-C12-C13 -58°; C2-C12-C13-O14 82°	3.16